Computed acidities of C#CC(O)C(=O)OCO (isolated molecules, 298.15 K, ±0.5 kcal/mol)

{"ion_formed": "C#CC([O-])C(=O)OCO", "atom": "O", "deprotonation_enthalpy_kcal_per_mol": 343.2}
{"ion_formed": "C#C[C-](O)C(=O)OCO", "atom": "C", "deprotonation_enthalpy_kcal_per_mol": 347.2}
{"ion_formed": "[C-]#CC(O)C(=O)OCO", "atom": "C", "deprotonation_enthalpy_kcal_per_mol": 364.6}